Bond dissociation enthalpy by substituent (computed, isolated molecules, 298.15 K, machine-learned potential, ±2 kJ/mol):

substituent        molecule                   product                            bond dissociation enthalpy (kJ/mol)
carboxy            O=C(O)C1CCC=C1c1ccc(F)cc1  O=C(O)[C]1CCC=C1c1ccc(F)cc1 + [H]  340
hydroxy            OC1CCC=C1c1ccc(F)cc1       O[C]1CCC=C1c1ccc(F)cc1 + [H]       345
dimethylphosphino  CP(C)C1CCC=C1c1ccc(F)cc1   CP(C)[C]1CCC=C1c1ccc(F)cc1 + [H]   346
hydroxymethyl      OCC1CCC=C1c1ccc(F)cc1      OC[C]1CCC=C1c1ccc(F)cc1 + [H]      357
H                  Fc1ccc(C2=CCCC2)cc1        Fc1ccc(C2=CCC[CH]2)cc1 + [H]       358
bromo              Fc1ccc(C2=CCCC2Br)cc1      Fc1ccc(C2=CCC[C]2Br)cc1 + [H]      364